Tautomeric equilibria (computed, isolated molecules, 298.15 K, ±1.4 to 3 kJ/mol):

tautomer A: tautomer B; ΔH (A to B) (kJ/mol); ΔG (A to B) (kJ/mol)
- N=c1nc(S(=O)(=O)CC(F)F)o[nH]1: Nc1noc(S(=O)(=O)CC(F)F)n1; -89; -89
- N=c1[nH]s[nH]c1=O: Nc1nsnc1O; -106; -102
- N=c1[nH]snc1O: Nc1nsnc1O; -82; -80
- Nc1ns[nH]c1=O: Nc1nsnc1O; -14; -13
- N=C1ON=NC1C(=O)NCCCO: Nc1onnc1C(=O)NCCCO; -106; -103
- Nc1onnc1C(O)=NCCCO: Nc1onnc1C(=O)NCCCO; -72; -71
- N=C1ON=NC1=C(O)NCCCO: Nc1onnc1C(=O)NCCCO; -78; -78
- N=C1ON=NC1C(O)=NCCCO: Nc1onnc1C(=O)NCCCO; -157; -162
- N=C1SC=C2CC(=C(O)O)NCC(C#CC(F)F)C12: Nc1scc2c1C(C#CC(F)F)CNC(C(=O)O)C2; -127; -128
- Nc1scc2c1C(C#CC(F)F)CNC(=C(O)O)C2: Nc1scc2c1C(C#CC(F)F)CNC(C(=O)O)C2; -84; -85
- N=C1SC=C2CC(C(=O)O)NCC(C#CC(F)F)C12: Nc1scc2c1C(C#CC(F)F)CNC(C(=O)O)C2; -48; -51